Conformers, calculated (isolated molecules, atoms numbered as in the SMILES, hydrogens last, machine-learned potential, ±0.004 eV)

O[C@H](O[C@H]1CC[C@@H]2SC[C@]2(C(F)(F)F)C1)c1cn[nH]c1Cl

| conformer | shape | ΔE (eV) |
| --- | --- | --- |
| 1 | H22-O1-C2-O3 69°; O1-C2-O3-C4 70°; C2-O3-C4-C5 155°; C9-C10-C11-F12 170°; O1-C2-C16-C17 118° | 0.000 |
| 2 | H22-O1-C2-O3 -57°; O1-C2-O3-C4 -67°; C2-O3-C4-C5 125°; C9-C10-C11-F12 171°; O1-C2-C16-C17 15° | 0.007 |
| 3 | H22-O1-C2-O3 -56°; O1-C2-O3-C4 174°; C2-O3-C4-C5 170°; C9-C10-C11-F12 -67°; O1-C2-C16-C17 48° | 0.056 |
| 4 | H22-O1-C2-O3 67°; O1-C2-O3-C4 67°; C2-O3-C4-C5 76°; C9-C10-C11-F12 171°; O1-C2-C16-C17 -116° | 0.094 |
| 5 | H22-O1-C2-O3 72°; O1-C2-O3-C4 66°; C2-O3-C4-C5 143°; C9-C10-C11-F12 -68°; O1-C2-C16-C17 120° | 0.110 |

O[C@H](O[C@@H]1CC[C@H]2SC[C@@]2(C(F)(F)F)C1)c1cn[nH]c1Cl

| conformer | shape | ΔE (eV) |
| --- | --- | --- |
| 1 | H22-O1-C2-O3 -61°; O1-C2-O3-C4 -67°; C2-O3-C4-C5 -154°; C9-C10-C11-F12 -174°; O1-C2-C16-C17 0° | 0.000 |
| 2 | H22-O1-C2-O3 67°; O1-C2-O3-C4 60°; C2-O3-C4-C5 -171°; C9-C10-C11-F12 67°; O1-C2-C16-C17 -123° | 0.032 |
| 3 | H22-O1-C2-O3 -57°; O1-C2-O3-C4 -81°; C2-O3-C4-C5 -162°; C9-C10-C11-F12 -171°; O1-C2-C16-C17 10° | 0.040 |
| 4 | H22-O1-C2-O3 72°; O1-C2-O3-C4 66°; C2-O3-C4-C5 -98°; C9-C10-C11-F12 70°; O1-C2-C16-C17 -108° | 0.083 |
| 5 | H22-O1-C2-O3 -48°; O1-C2-O3-C4 171°; C2-O3-C4-C5 -74°; C9-C10-C11-F12 68°; O1-C2-C16-C17 45° | 0.090 |

O[C@H](OCc1ccoc1)N1CC[C@H]1Br

| conformer | shape | ΔE (eV) |
| --- | --- | --- |
| 1 | H15-O1-C2-O3 66°; O1-C2-O3-C4 70°; C2-O3-C4-C5 177°; O3-C4-C5-C6 62°; O1-C2-N10-C11 172° | 0.000 |
| 2 | H15-O1-C2-O3 -46°; O1-C2-O3-C4 172°; C2-O3-C4-C5 -68°; O3-C4-C5-C6 -67°; O1-C2-N10-C11 44° | 0.011 |
| 3 | H15-O1-C2-O3 87°; O1-C2-O3-C4 55°; C2-O3-C4-C5 59°; O3-C4-C5-C6 -86°; O1-C2-N10-C11 -170° | 0.069 |
| 4 | H15-O1-C2-O3 90°; O1-C2-O3-C4 62°; C2-O3-C4-C5 170°; O3-C4-C5-C6 -63°; O1-C2-N10-C11 -175° | 0.075 |
| 5 | H15-O1-C2-O3 -41°; O1-C2-O3-C4 168°; C2-O3-C4-C5 176°; O3-C4-C5-C6 -65°; O1-C2-N10-C11 48° | 0.075 |

O[C@H](OCc1ccoc1)N1CC[C@@H]1Br

| conformer | shape | ΔE (eV) |
| --- | --- | --- |
| 1 | H15-O1-C2-O3 61°; O1-C2-O3-C4 78°; C2-O3-C4-C5 170°; O3-C4-C5-C6 -63°; O1-C2-N10-C11 -65° | 0.000 |
| 2 | H15-O1-C2-O3 59°; O1-C2-O3-C4 80°; C2-O3-C4-C5 -174°; O3-C4-C5-C6 -176°; O1-C2-N10-C11 -63° | 0.038 |
| 3 | H15-O1-C2-O3 -71°; O1-C2-O3-C4 -61°; C2-O3-C4-C5 -99°; O3-C4-C5-C6 -52°; O1-C2-N10-C11 -55° | 0.065 |
| 4 | H15-O1-C2-O3 56°; O1-C2-O3-C4 67°; C2-O3-C4-C5 -100°; O3-C4-C5-C6 -70°; O1-C2-N10-C11 -62° | 0.078 |
| 5 | H15-O1-C2-O3 -35°; O1-C2-O3-C4 171°; C2-O3-C4-C5 179°; O3-C4-C5-C6 -64°; O1-C2-N10-C11 -56° | 0.112 |

O[C@H](OCc1nc[nH]n1)n1cnnn1

| conformer | shape | ΔE (eV) |
| --- | --- | --- |
| 1 | H15-O1-C2-O3 -28°; O1-C2-O3-C4 -49°; C2-O3-C4-C5 99°; O3-C4-C5-N6 -47°; O1-C2-N10-C11 13°; hydrogen bond O1-H···N6 1.85 Å | 0.000 |
| 2 | H15-O1-C2-O3 77°; O1-C2-O3-C4 -32°; C2-O3-C4-C5 -60°; O3-C4-C5-N6 78°; O1-C2-N10-C11 144°; hydrogen bond O1-H···N6 1.95 Å | 0.001 |
| 3 | H15-O1-C2-O3 38°; O1-C2-O3-C4 -79°; C2-O3-C4-C5 85°; O3-C4-C5-N6 -52°; O1-C2-N10-C11 6°; hydrogen bond O1-H···N6 1.80 Å | 0.021 |
| 4 | H15-O1-C2-O3 79°; O1-C2-O3-C4 -34°; C2-O3-C4-C5 -60°; O3-C4-C5-N6 -87°; O1-C2-N10-C11 153°; hydrogen bond O1-H···N9 2.06 Å | 0.054 |
| 5 | H15-O1-C2-O3 -88°; O1-C2-O3-C4 47°; C2-O3-C4-C5 52°; O3-C4-C5-N6 -74°; O1-C2-N10-C11 59°; hydrogen bond O1-H···N6 2.02 Å | 0.074 |

O[C@H](ON[C@@H]1NCC[C@H]1O)c1ccc2ccccc2c1

| conformer | shape | ΔE (eV) |
| --- | --- | --- |
| 1 | H21-O1-C2-O3 -48°; O1-C2-O3-N4 82°; C2-O3-N4-C5 -108°; O3-N4-C5-N6 76°; C8-C9-O10-H31 -84°; hydrogen bond O1-H···N6 1.86 Å | 0.000 |
| 2 | H21-O1-C2-O3 -53°; O1-C2-O3-N4 169°; C2-O3-N4-C5 139°; O3-N4-C5-N6 -75°; C8-C9-O10-H31 68° | 0.063 |
| 3 | H21-O1-C2-O3 -53°; O1-C2-O3-N4 166°; C2-O3-N4-C5 136°; O3-N4-C5-N6 -78°; C8-C9-O10-H31 68° | 0.068 |
| 4 | H21-O1-C2-O3 -63°; O1-C2-O3-N4 65°; C2-O3-N4-C5 117°; O3-N4-C5-N6 172°; C8-C9-O10-H31 67° | 0.099 |
| 5 | H21-O1-C2-O3 34°; O1-C2-O3-N4 47°; C2-O3-N4-C5 -113°; O3-N4-C5-N6 53°; C8-C9-O10-H31 -173°; hydrogen bond O1-H···N6 1.87 Å | 0.137 |